**Effects of one substituent, computed (isolated molecules, 298.15 K, ±2 kJ/mol)**

**Bond dissociation enthalpy**

substituent: molecule, product, bond dissociation enthalpy (kJ/mol)
- methoxy: COc1ccc(F)s1, COc1c[c]c(F)s1 + [H], 491.0
- aminomethyl: NCc1ccc(F)s1, NCc1c[c]c(F)s1 + [H], 491.6
- vinyl: C=Cc1ccc(F)s1, C=Cc1c[c]c(F)s1 + [H], 493.2
- hydroxy: Oc1ccc(F)s1, Oc1c[c]c(F)s1 + [H], 491.8
- H: 2-fluorothiophene (Fc1cccs1), Fc1[c]ccs1 + [H], 492.8
- phenyl: Fc1ccc(-c2ccccc2)s1, Fc1[c]cc(-c2ccccc2)s1 + [H], 491.2
- amino: Nc1ccc(F)s1, Nc1c[c]c(F)s1 + [H], 491.2
- hydroxymethyl: OCc1ccc(F)s1, OCc1c[c]c(F)s1 + [H], 492.9

- hydroxymethyl: OCc1cccc(Cc2ccccc2)c1, OCc1[c]ccc(Cc2ccccc2)c1 + [H], 472.7
- H: benzylbenzene (c1ccc(Cc2ccccc2)cc1), [c]1ccc(Cc2ccccc2)cc1 + [H], 472.2
- isopropenyl: C=C(C)c1cccc(Cc2ccccc2)c1, C=C(C)c1[c]ccc(Cc2ccccc2)c1 + [H], 468.3
- nitro: O=[N+]([O-])c1cccc(Cc2ccccc2)c1, O=[N+]([O-])c1[c]ccc(Cc2ccccc2)c1 + [H], 484.4
- hydroxy: Oc1cccc(Cc2ccccc2)c1, Oc1[c]ccc(Cc2ccccc2)c1 + [H], 475.9
- fluoro: Fc1cccc(Cc2ccccc2)c1, Fc1[c]ccc(Cc2ccccc2)c1 + [H], 483.0
- methylsulfonyl: CS(=O)(=O)c1cccc(Cc2ccccc2)c1, CS(=O)(=O)c1[c]ccc(Cc2ccccc2)c1 + [H], 480.6
- chloromethyl: ClCc1cccc(Cc2ccccc2)c1, ClCc1[c]ccc(Cc2ccccc2)c1 + [H], 474.1

**Proton affinity**

substituent: molecule, product, proton affinity (kJ/mol)
- methoxycarbonyl: COC(=O)NC(=S)NCN, COC(=O)NC(=[SH+])NCN, 914.3
- isopropyl: CC(C)NC(=S)NCN, CC(C)NC(=[SH+])NCN, 951.5
- mercapto: NCNC(=S)NS, NCNC(=[SH+])NS, 914.3
- 2-oxopropyl: CC(=O)CNC(=S)NCN, CC(=O)CNC(=[SH+])NCN, 933.4
- H: NCNC(N)=S, NCNC(N)=[SH+], 930.9
- carboxymethyl: NCNC(=S)NCC(=O)O, NCNC(=[SH+])NCC(=O)O, 936.1
- carboxy: NCNC(=S)NC(=O)O, NCNC(=[SH+])NC(=O)O, 885.8